A distorted molecule, computed positions (Å) and forces (kJ/mol/Å, ±0.9). Atoms in the order of the SMILES, hydrogens last

# O=C(O)[C@@H](O)NBr

Energy above the relaxed shape: 254.7 kJ/mol

atom x y z Fx Fy Fz
O1 0.263 -1.872 0.336 40.6 -99.4 91.6
C2 0.673 -0.762 0.472 -111.4 216.9 -192.9
O3 1.554 -0.239 1.315 -2.0 -262.0 129.3
C4 0.217 0.331 -0.453 -587.6 35.8 -160.5
O5 -0.518 -0.177 -1.691 -50.5 -415.8 303.7
N6 -0.851 1.380 0.242 709.5 -472.4 214.7
Br7 -2.151 0.551 1.018 -262.9 -115.1 98.9
H8 1.689 -1.057 1.866 62.1 120.4 9.3
H9 0.988 0.850 -0.902 152.8 142.1 -33.0
H10 -0.978 -1.252 -1.435 220.0 475.7 -73.8
H11 -0.976 2.040 -0.378 -170.5 373.9 -387.4